# Effects of one substituent, computed (isolated molecules, 298.15 K, machine-learned potential, ±2 kJ/mol)

## Bond dissociation enthalpy

substituent: molecule | product | bond dissociation enthalpy (kJ/mol)
- acetoxy: CC(=O)OC1CN1 | CC(=O)OC1[CH]N1 + [H] | 434.3
- tert-butyl: CC(C)(C)C1CN1 | CC(C)(C)C1[CH]N1 + [H] | 436.0
- methylthio: CSC1CN1 | CSC1[CH]N1 + [H] | 437.7
- cyclobutyl: C1CC(C2CN2)C1 | [CH]1NC1C1CCC1 + [H] | 438.2
- aminomethyl: NCC1CN1 | NCC1[CH]N1 + [H] | 438.2
- chloromethyl: ClCC1CN1 | ClCC1[CH]N1 + [H] | 438.5
- acetyl: CC(=O)C1CN1 | CC(=O)C1[CH]N1 + [H] | 438.6
- propargyl: C#CCC1CN1 | C#CCC1[CH]N1 + [H] | 439.0
- 2-hydroxyethyl: OCCC1CN1 | OCCC1[CH]N1 + [H] | 439.1
- methoxymethyl: COCC1CN1 | COCC1[CH]N1 + [H] | 439.2
- 2-thienyl: c1csc(C2CN2)c1 | [CH]1NC1c1cccs1 + [H] | 439.4
- methoxycarbonyl: COC(=O)C1CN1 | COC(=O)C1[CH]N1 + [H] | 440.1
- dimethylamino: CN(C)C1CN1 | CN(C)C1[CH]N1 + [H] | 440.5
- 4-methylphenyl: Cc1ccc(C2CN2)cc1 | Cc1ccc(C2[CH]N2)cc1 + [H] | 440.7
- cyano: N#CC1CN1 | N#CC1[CH]N1 + [H] | 440.9
- 4-cyanophenyl: N#Cc1ccc(C2CN2)cc1 | N#Cc1ccc(C2[CH]N2)cc1 + [H] | 441.1
- 4-(trifluoromethyl)phenyl: FC(F)(F)c1ccc(C2CN2)cc1 | FC(F)(F)c1ccc(C2[CH]N2)cc1 + [H] | 441.1
- 4-nitrophenyl: O=[N+]([O-])c1ccc(C2CN2)cc1 | O=[N+]([O-])c1ccc(C2[CH]N2)cc1 + [H] | 441.2
- chloro: ClC1CN1 | ClC1[CH]N1 + [H] | 442.3
- trifluoromethyl: FC(F)(F)C1CN1 | FC(F)(F)C1[CH]N1 + [H] | 442.9

substituent: molecule | product | bond dissociation enthalpy (kJ/mol)
- methoxy: COCOC(=O)c1cccc(-c2ccccc2)c1 | COCO[C]=O + [c]1cccc(-c2ccccc2)c1 | 445.1
- aminomethyl: NCCOC(=O)c1cccc(-c2ccccc2)c1 | NCCO[C]=O + [c]1cccc(-c2ccccc2)c1 | 449.5
- methyl: CCOC(=O)c1cccc(-c2ccccc2)c1 | CCO[C]=O + [c]1cccc(-c2ccccc2)c1 | 449.5
- ethyl: CCCOC(=O)c1cccc(-c2ccccc2)c1 | CCCO[C]=O + [c]1cccc(-c2ccccc2)c1 | 449.8
- vinyl: C=CCOC(=O)c1cccc(-c2ccccc2)c1 | C=CCO[C]=O + [c]1cccc(-c2ccccc2)c1 | 450.1
- methylthio: CSCOC(=O)c1cccc(-c2ccccc2)c1 | CSCO[C]=O + [c]1cccc(-c2ccccc2)c1 | 450.3
- H: COC(=O)c1cccc(-c2ccccc2)c1 | CO[C]=O + [c]1cccc(-c2ccccc2)c1 | 450.9
- fluoro: O=C(OCF)c1cccc(-c2ccccc2)c1 | O=[C]OCF + [c]1cccc(-c2ccccc2)c1 | 451.0
- amino: NCOC(=O)c1cccc(-c2ccccc2)c1 | NCO[C]=O + [c]1cccc(-c2ccccc2)c1 | 451.1
- hydroxymethyl: O=C(OCCO)c1cccc(-c2ccccc2)c1 | O=[C]OCCO + [c]1cccc(-c2ccccc2)c1 | 451.9
- ethynyl: C#CCOC(=O)c1cccc(-c2ccccc2)c1 | C#CCO[C]=O + [c]1cccc(-c2ccccc2)c1 | 453.3
- mercapto: O=C(OCS)c1cccc(-c2ccccc2)c1 | O=[C]OCS + [c]1cccc(-c2ccccc2)c1 | 454.2
- chloro: O=C(OCCl)c1cccc(-c2ccccc2)c1 | O=[C]OCCl + [c]1cccc(-c2ccccc2)c1 | 454.4
- hydroxy: O=C(OCO)c1cccc(-c2ccccc2)c1 | O=[C]OCO + [c]1cccc(-c2ccccc2)c1 | 455.1
- bromo: O=C(OCBr)c1cccc(-c2ccccc2)c1 | O=[C]OCBr + [c]1cccc(-c2ccccc2)c1 | 455.8
- formyl: O=CCOC(=O)c1cccc(-c2ccccc2)c1 | O=[C]OCC=O + [c]1cccc(-c2ccccc2)c1 | 457.6
- cyano: N#CCOC(=O)c1cccc(-c2ccccc2)c1 | N#CCO[C]=O + [c]1cccc(-c2ccccc2)c1 | 460.2

## Proton affinity

substituent: molecule | product | proton affinity (kJ/mol)
- cyano: N#CCO[SiH2]C1CC1 | N#CC[OH+][SiH2]C1CC1 | 764.2
- trifluoromethoxy: FC(F)(F)OCO[SiH2]C1CC1 | FC(F)(F)OC[OH+][SiH2]C1CC1 | 783.9
- H: CO[SiH2]C1CC1 | C[OH+][SiH2]C1CC1 | 818.4
- 2-thienyl: c1csc(CO[SiH2]C2CC2)c1 | c1csc(C[OH+][SiH2]C2CC2)c1 | 838.4
- cyclobutyl: C1CC(CO[SiH2]C2CC2)C1 | C1CC(C[OH+][SiH2]C2CC2)C1 | 841.7
- hydroxymethyl: OCCO[SiH2]C1CC1 | OCC[OH+][SiH2]C1CC1 | 848.3